## Vibrations, calculated (isolated molecules, harmonic)

### CP(C)/C(=N/O)c1ccccc1, C9H12NOP

Frequencies (harmonic, cm-1): 45, 46, 83, 142, 175, 190, 203, 213, 241, 267, 294, 322, 407, 417, 441, 474, 524, 619, 646, 688, 708, 729, 739, 775, 832, 862, 887, 913, 934, 940, 970, 991, 1004, 1009, 1018, 1054, 1102, 1174, 1202, 1247, 1315, 1316, 1330, 1356, 1372, 1461, 1463, 1474, 1478, 1479, 1528, 1624, 1643, 1653, 3031, 3039, 3121, 3127, 3132, 3145, 3181, 3188, 3197, 3206, 3214, 3834
Zero-point energy: 505.0 kJ/mol
Entropy at 298.15 K (vibrations below 60 cm^-1 counted as 60): 464.6 J/(mol K)
Rotational constants (GHz): 1.347, 0.580, 0.473

### CP(C)/C(=N\O)c1ccccc1, C9H12NOP

Frequencies (harmonic, cm-1): 24, 47, 89, 129, 158, 192, 216, 234, 249, 291, 297, 347, 361, 411, 420, 502, 583, 607, 639, 670, 695, 711, 722, 774, 845, 862, 884, 921, 928, 936, 976, 990, 1006, 1010, 1020, 1053, 1099, 1173, 1198, 1263, 1314, 1317, 1335, 1353, 1382, 1462, 1469, 1474, 1477, 1486, 1531, 1619, 1637, 1650, 3036, 3040, 3119, 3120, 3148, 3172, 3174, 3184, 3194, 3202, 3210, 3840
Zero-point energy: 505.3 kJ/mol
Entropy at 298.15 K (vibrations below 60 cm^-1 counted as 60): 463.5 J/(mol K)
Rotational constants (GHz): 1.470, 0.549, 0.466

### CP(C)C(=O)NS(=O)(=O)c1ccccc1, C9H12NO3PS

Frequencies (harmonic, cm-1): 22, 38, 58, 81, 133, 136, 157, 176, 187, 192, 232, 252, 286, 298, 322, 374, 407, 407, 453, 493, 559, 578, 593, 621, 630, 676, 692, 700, 736, 739, 768, 844, 861, 893, 929, 936, 949, 980, 996, 1016, 1016, 1046, 1102, 1115, 1177, 1180, 1200, 1222, 1318, 1326, 1333, 1350, 1361, 1436, 1461, 1466, 1475, 1482, 1486, 1517, 1632, 1637, 1712, 3041, 3043, 3125, 3133, 3146, 3164, 3190, 3200, 3208, 3215, 3224, 3550
Zero-point energy: 536.5 kJ/mol
Entropy at 298.15 K (vibrations below 60 cm^-1 counted as 60): 524.9 J/(mol K)
Rotational constants (GHz): 0.769, 0.359, 0.312

### CP(C)C(=O)c1cc(NCc2nsc3ccccc23)n[nH]1, C14H15N4OPS

Frequencies (harmonic, cm-1): 15, 25, 34, 47, 67, 82, 92, 136, 154, 160, 172, 178, 182, 198, 207, 234, 261, 273, 319, 351, 368, 415, 426, 455, 500, 504, 514, 537, 567, 596, 616, 622, 646, 686, 701, 719, 723, 739, 745, 769, 772, 794, 808, 834, 868, 876, 888, 914, 929, 965, 976, 999, 1002, 1013, 1035, 1052, 1067, 1103, 1140, 1160, 1185, 1203, 1212, 1253, 1275, 1292, 1318, 1326, 1333, 1359, 1390, 1432, 1454, 1461, 1463, 1465, 1477, 1480, 1498, 1506, 1514, 1541, 1571, 1605, 1612, 1644, 1675, 2989, 3036, 3043, 3050, 3124, 3134, 3141, 3143, 3185, 3191, 3203, 3211, 3261, 3588, 3677
Zero-point energy: 722.2 kJ/mol
Entropy at 298.15 K (vibrations below 60 cm^-1 counted as 60): 619.8 J/(mol K)
Rotational constants (GHz): 0.868, 0.081, 0.076

### CP(C)C(=O)c1ccc(CCCO)cc1/C=N/c1nnno1, C14H17N4O3P

Frequencies (harmonic, cm-1): 19, 22, 32, 37, 44, 54, 66, 79, 100, 114, 131, 156, 166, 181, 186, 202, 221, 238, 249, 264, 274, 301, 309, 340, 364, 395, 428, 464, 480, 527, 541, 580, 608, 664, 673, 686, 689, 735, 742, 747, 761, 775, 798, 832, 838, 864, 880, 888, 921, 929, 941, 955, 978, 991, 998, 1003, 1013, 1035, 1054, 1073, 1106, 1119, 1142, 1166, 1188, 1198, 1237, 1256, 1303, 1311, 1320, 1333, 1336, 1358, 1364, 1385, 1395, 1409, 1425, 1431, 1457, 1461, 1463, 1477, 1478, 1482, 1496, 1518, 1521, 1557, 1606, 1642, 1668, 1684, 3024, 3034, 3039, 3042, 3056, 3071, 3106, 3109, 3122, 3133, 3136, 3146, 3150, 3178, 3188, 3192, 3842
Zero-point energy: 792.5 kJ/mol
Entropy at 298.15 K (vibrations below 60 cm^-1 counted as 60): 668.6 J/(mol K)
Rotational constants (GHz): 0.247, 0.168, 0.107

### CP(C)C(=O)c1ccc(O)cc1, C9H11O2P

Frequencies (harmonic, cm-1): 44, 56, 93, 130, 158, 168, 185, 226, 258, 279, 297, 370, 389, 420, 427, 479, 513, 631, 644, 662, 688, 739, 744, 828, 830, 836, 855, 883, 921, 942, 975, 977, 989, 1031, 1121, 1182, 1198, 1247, 1299, 1317, 1331, 1334, 1368, 1460, 1463, 1467, 1477, 1479, 1549, 1639, 1653, 1689, 3034, 3042, 3122, 3132, 3136, 3144, 3171, 3181, 3206, 3212, 3839
Zero-point energy: 473.5 kJ/mol
Entropy at 298.15 K (vibrations below 60 cm^-1 counted as 60): 465.0 J/(mol K)
Rotational constants (GHz): 2.076, 0.425, 0.378